Calculated forces (eV/Å, ±0.009) and positions (Å), distorted molecules. Atoms in the order of the SMILES, hydrogens last

FC(F)(F)O[C@H]1CS1:

Energy above the relaxed shape: 1.006 eV

atom Fx Fy Fz x y z
F1 0.738 -2.822 -0.825 -0.844 1.781 -1.222
C2 -0.085 2.436 2.113 -0.490 0.454 -1.656
F3 1.229 0.194 0.090 -1.651 -0.204 -1.749
F4 0.100 -0.357 -0.295 0.088 0.573 -2.801
O5 -1.694 1.339 -4.378 0.442 -0.112 -0.724
C6 -0.277 -1.986 6.755 -0.128 -0.246 0.451
C7 -0.985 3.502 -3.003 0.909 -0.628 1.574
S8 0.503 -1.664 -1.118 0.050 1.057 1.819
H9 1.458 1.107 -1.033 -1.105 -0.828 0.622
H10 -0.594 -1.645 1.546 0.651 -1.341 2.259
H11 -0.394 -0.104 0.148 1.953 -0.522 1.275

Bond to hydrogen, length, relaxed length, force on H away from its neighbour:
C6–H9 1.150 1.080 -1.953
C7–H10 1.022 1.080 2.334
C7–H11 1.091 1.081 -0.428

CC/C(=N\C)c1ccncc1:

Energy above the relaxed shape: 3.346 eV

atom Fx Fy Fz x y z
C1 3.031 -0.802 -1.250 -0.268 -2.303 0.914
C2 1.947 -1.596 3.040 0.530 -1.556 -0.301
C3 3.127 -0.809 1.759 0.719 -0.096 -0.040
N4 -1.890 -0.087 -1.216 1.759 0.382 0.639
C5 2.728 6.359 -6.416 2.851 -0.500 1.153
C6 -0.445 -0.149 0.970 -0.352 0.779 -0.481
C7 -0.558 6.365 1.039 -1.573 0.199 -0.985
C8 -0.906 2.183 -3.958 -2.619 1.158 -1.172
N9 3.229 -5.034 2.524 -2.546 2.660 -1.204
C10 -0.307 -0.010 -0.404 -1.341 2.961 -0.584
C11 -8.244 -2.967 -4.818 -0.225 2.147 -0.161
H12 -0.410 1.419 0.653 -0.282 -3.399 0.610
H13 -0.568 0.002 -1.557 0.232 -2.193 1.934
H14 -2.236 0.304 0.539 -1.178 -1.815 0.884
H15 -0.767 -0.506 -1.114 0.061 -1.704 -1.226
H16 -0.848 0.847 -0.486 1.520 -2.102 -0.290
H17 -1.184 -0.127 2.284 3.471 -0.745 0.155
H18 -0.406 -0.974 0.390 3.508 0.205 1.688
H19 -1.874 -5.299 3.256 2.435 -1.250 1.574
H20 0.127 -2.621 -0.323 -1.906 -0.748 -1.161
H21 1.241 0.046 2.042 -3.494 0.878 -1.894
H22 0.157 1.108 0.172 -1.223 4.003 -0.454
H23 5.051 2.350 2.873 0.547 2.464 0.304

Bond to hydrogen, length, relaxed length, force on H away from its neighbour:
C1–H12 1.137 1.089 -1.537
C1–H13 1.141 1.089 -1.640
C1–H14 1.033 1.088 2.098
C2–H15 1.048 1.090 1.398
C2–H16 1.131 1.090 -1.156
C5–H17 1.200 1.092 -2.485
C5–H18 1.102 1.086 -0.676
C5–H19 0.955 1.091 6.410
C7–H20 1.019 1.080 2.450
C8–H21 1.168 1.083 -2.202
C10–H22 1.057 1.082 1.131
C11–H23 0.955 1.078 6.260